Computed positions (Å) and forces (eV/Å, ±0.009), distorted molecules. Atoms in the order of the SMILES, hydrogens last

COC(=O)C=C=Cc1ccc(C)cc1

Energy above the relaxed shape: 1.842 eV

atom x y z Fx Fy Fz
C1 1.097 -3.031 -3.388 -1.950 -1.260 -3.411
O2 1.147 -2.564 -2.125 0.328 1.037 1.957
C3 1.073 -3.488 -1.157 0.020 1.668 -0.300
O4 0.940 -4.649 -1.324 -0.183 -1.917 -0.605
C5 1.170 -2.872 0.145 -0.847 -4.964 2.434
C6 1.376 -1.673 0.441 1.680 7.200 1.401
C7 1.632 -0.343 0.744 -6.907 -5.086 -1.203
C8 0.479 0.617 0.885 5.128 2.306 0.979
C9 0.930 1.938 1.235 -3.715 -0.304 -0.850
C10 -0.088 2.938 1.318 2.395 -0.372 1.116
C11 -1.408 2.620 1.234 -2.958 -0.300 -1.248
C12 -2.496 3.753 1.402 0.527 -5.684 2.832
C13 -1.834 1.292 0.836 2.883 2.836 1.425
C14 -0.827 0.374 0.699 -2.074 -2.922 -1.055
H15 1.226 -2.189 -4.096 -0.135 -0.416 0.588
H16 0.067 -3.529 -3.591 1.669 0.756 0.172
H17 1.860 -3.773 -3.599 0.113 -0.152 0.072
H18 1.050 -3.652 1.000 0.258 1.340 -1.478
H19 2.559 -0.029 0.711 4.427 1.656 0.186
H20 1.934 2.221 1.353 1.180 -0.016 0.149
H21 0.216 3.943 1.650 -0.243 -0.384 -0.408
H22 -3.357 3.384 0.902 -0.781 0.465 -0.670
H23 -2.051 4.590 1.102 1.028 3.704 -1.234
H24 -2.711 3.712 2.496 -0.018 0.652 -0.770
H25 -2.844 1.072 0.786 -1.689 -0.513 -0.357
H26 -1.058 -0.663 0.380 -0.134 0.671 0.281

NC/C=C/C=C\C=C\CC(=O)O

Energy above the relaxed shape: 9.403 eV

atom x y z Fx Fy Fz
N1 0.479 1.934 3.618 -3.918 8.723 -0.573
C2 -0.324 1.064 4.225 -14.698 7.449 -14.826
C3 -1.016 -0.033 3.167 -3.363 4.247 16.794
C4 -0.621 -0.275 2.102 5.637 -2.162 -17.008
C5 -1.149 -1.339 1.199 3.311 2.781 -4.949
C6 -0.868 -1.472 -0.261 -1.275 -1.151 5.000
C7 0.162 -0.650 -0.894 -2.612 -5.044 -6.991
C8 0.327 -0.998 -2.399 -1.828 -0.649 7.489
C9 1.297 -0.359 -3.191 -1.665 6.469 1.603
C10 0.706 0.305 -4.442 -10.612 -8.913 2.832
O11 -0.449 0.022 -5.000 4.248 1.002 2.479
O12 1.480 1.029 -4.913 5.948 8.996 -8.631
H13 1.145 1.494 3.285 8.892 -5.156 -3.407
H14 0.202 2.434 2.691 -0.632 -1.070 2.645
H15 -0.009 0.648 4.878 7.197 -9.106 14.312
H16 -1.329 1.640 4.541 2.170 -1.218 -0.042
H17 -1.771 -0.537 3.738 -0.400 -0.743 -0.208
H18 0.063 0.444 1.509 -0.423 -1.022 1.472
H19 -1.858 -1.800 1.727 -2.907 -2.765 1.090
H20 -1.445 -2.417 -0.695 1.591 2.481 0.296
H21 0.662 0.060 -0.351 1.206 1.717 0.723
H22 -0.204 -1.914 -2.723 0.214 0.938 0.114
H23 2.122 -0.854 -3.410 3.556 -2.680 -1.442
H24 1.774 0.572 -2.502 -1.260 -2.130 -1.885
H25 1.010 1.367 -5.850 1.626 -0.997 3.117

O=C(CC(F)(F)F)C(=O)CC(F)(F)F

Energy above the relaxed shape: 0.194 eV

atom x y z Fx Fy Fz
O1 -0.747 -1.525 0.230 -0.661 -1.364 0.010
C2 0.156 -0.751 0.202 -0.091 2.002 0.244
C3 1.585 -0.976 0.590 0.238 -1.539 -1.118
C4 1.795 -2.434 0.970 1.801 -0.227 -0.595
F5 3.132 -2.597 1.260 -1.004 0.046 -0.188
F6 1.128 -2.775 2.049 -0.361 -0.244 0.143
F7 1.530 -3.317 -0.030 -0.039 0.917 0.878
C8 -0.172 0.705 -0.172 2.207 0.737 -0.534
O9 0.755 1.509 -0.203 -1.133 -0.697 0.169
C10 -1.569 1.009 -0.567 -0.340 0.059 0.092
C11 -1.802 2.435 -0.972 -0.538 0.925 0.327
F12 -1.109 2.789 -2.047 0.219 -0.094 -0.001
F13 -3.099 2.621 -1.270 0.000 -0.290 -0.074
F14 -1.540 3.321 0.009 0.235 -0.514 -0.256
H15 1.875 -0.362 1.424 0.065 0.332 0.237
H16 2.250 -0.757 -0.273 -0.416 0.019 0.614
H17 -2.221 0.751 0.257 -0.259 0.063 0.220
H18 -1.883 0.367 -1.383 0.076 -0.128 -0.167

C=C[C@H](N)N/C=C/c1ccc(F)cc1

Energy above the relaxed shape: 7.506 eV

atom x y z Fx Fy Fz
C1 3.630 -0.190 -3.599 -0.349 1.039 -0.795
C2 3.245 -0.204 -2.368 1.191 -2.234 4.962
C3 1.807 -0.270 -1.829 2.783 5.937 -0.121
N4 0.895 0.389 -2.649 5.018 0.931 -6.020
N5 1.792 0.455 -0.582 3.158 3.947 4.337
C6 0.741 0.486 0.396 1.912 1.401 -1.070
C7 -0.381 -0.238 0.377 1.368 -1.053 -3.182
C8 -1.493 -0.212 1.295 5.984 -0.035 -3.811
C9 -0.996 0.134 2.485 -7.195 1.379 8.494
C10 -2.145 0.247 3.520 -1.541 -1.751 -3.430
C11 -3.561 -0.162 3.174 6.107 1.412 -2.473
F12 -4.499 -0.084 4.062 -1.180 -0.124 0.968
C13 -3.734 -0.460 1.848 2.457 -0.875 -2.434
C14 -2.634 -0.562 0.743 -1.894 5.433 21.065
H15 4.617 -0.166 -3.960 0.940 -0.200 -0.175
H16 2.831 0.100 -4.191 -1.130 0.060 -2.146
H17 4.023 -0.466 -1.536 -1.481 0.641 -1.373
H18 1.576 -1.196 -1.587 -1.368 -4.615 0.618
H19 0.089 0.432 -2.238 -5.828 0.688 2.679
H20 1.259 1.353 -2.922 -0.897 -1.928 0.748
H21 2.585 1.430 -0.414 -3.341 -4.248 -1.043
H22 0.941 1.302 1.123 -0.311 -0.886 -0.367
H23 -0.454 -0.904 -0.509 -0.174 0.272 0.596
H24 -0.154 0.441 3.060 1.363 -0.180 -1.272
H25 -2.165 0.510 4.531 1.212 0.602 1.550
H26 -4.609 -0.848 1.508 -2.884 -0.661 -0.648
H27 -2.853 -0.815 -0.034 -3.920 -4.950 -15.656